**Vibrations (calculated, isolated molecules, harmonic)**

COc1ccccc1C#COC(=O)c1nc(C(=O)O)nn1C(C)=O, C15H11N3O6

Vibrational wavenumbers, cm⁻¹: 4, 17, 21, 32, 37, 61, 82, 95, 98, 99, 122, 131, 139, 147, 193, 209, 261, 266, 278, 288, 328, 342, 362, 390, 397, 420, 436, 472, 479, 539, 566, 567, 574, 585, 591, 601, 643, 684, 701, 731, 747, 752, 762, 769, 813, 816, 852, 865, 955, 974, 990, 1010, 1012, 1060, 1065, 1078, 1091, 1145, 1171, 1176, 1180, 1182, 1214, 1248, 1282, 1304, 1308, 1321, 1328, 1345, 1367, 1413, 1430, 1468, 1472, 1477, 1494, 1507, 1516, 1540, 1544, 1567, 1627, 1649, 1824, 1826, 1861, 2355, 3024, 3069, 3093, 3145, 3161, 3188, 3189, 3199, 3214, 3224, 3772
Zero-point energy: 155.8 kcal/mol
Entropy at 298.15 K (vibrations below 60 cm^-1 counted as 60): 664.5 J/(mol K)
Rotational constants (GHz): 0.519, 0.085, 0.083

N#C[C@H]1CCC=C1OC(F)(F)F, C7H6F3NO

Vibrational wavenumbers, cm⁻¹: 33, 58, 94, 127, 152, 230, 250, 313, 361, 410, 452, 508, 552, 620, 637, 684, 690, 759, 807, 837, 882, 904, 943, 972, 1014, 1070, 1075, 1179, 1202, 1226, 1243, 1264, 1282, 1297, 1322, 1335, 1357, 1391, 1493, 1511, 1717, 2290, 3045, 3078, 3088, 3102, 3142, 3240
Zero-point energy: 79.0 kcal/mol
Entropy at 298.15 K (vibrations below 60 cm^-1 counted as 60): 428.7 J/(mol K)
Rotational constants (GHz): 1.601, 0.641, 0.532

CS(=O)(=O)C1=NOCC1, C4H7NO3S

Vibrational wavenumbers, cm⁻¹: 47, 100, 151, 162, 191, 292, 316, 347, 404, 511, 512, 553, 712, 782, 861, 880, 919, 964, 979, 988, 1019, 1083, 1154, 1194, 1201, 1258, 1332, 1357, 1373, 1380, 1453, 1458, 1490, 1523, 1639, 3067, 3069, 3075, 3136, 3154, 3175, 3194
Zero-point energy: 75.0 kcal/mol
Entropy at 298.15 K (vibrations below 60 cm^-1 counted as 60): 392.7 J/(mol K)
Rotational constants (GHz): 2.961, 1.022, 0.909

CC(C)(C)CC(=O)Nc1cccc(S)c1, C12H17NOS

Vibrational wavenumbers, cm⁻¹: 17, 30, 41, 75, 124, 140, 166, 189, 218, 244, 264, 275, 285, 290, 315, 362, 370, 395, 412, 429, 439, 444, 539, 555, 582, 655, 695, 699, 755, 783, 806, 881, 896, 907, 931, 932, 952, 953, 956, 965, 980, 989, 1013, 1056, 1065, 1113, 1133, 1145, 1188, 1235, 1261, 1270, 1280, 1304, 1324, 1347, 1354, 1403, 1408, 1434, 1458, 1483, 1487, 1490, 1492, 1509, 1512, 1515, 1522, 1562, 1636, 1644, 1750, 2718, 3020, 3024, 3032, 3036, 3093, 3099, 3103, 3104, 3108, 3111, 3127, 3173, 3190, 3207, 3245, 3635
Zero-point energy: 167.8 kcal/mol
Entropy at 298.15 K (vibrations below 60 cm^-1 counted as 60): 528.5 J/(mol K)
Rotational constants (GHz): 1.169, 0.236, 0.211

NC(=O)c1ccc2c(C(N)=O)cccc2c1, C12H10N2O2

Vibrational wavenumbers, cm⁻¹: 50, 55, 74, 116, 136, 196, 204, 237, 308, 346, 356, 366, 378, 397, 456, 468, 520, 532, 544, 556, 577, 605, 622, 649, 692, 715, 749, 766, 790, 822, 842, 859, 924, 931, 952, 992, 997, 1015, 1086, 1101, 1103, 1130, 1170, 1190, 1221, 1240, 1283, 1356, 1359, 1389, 1409, 1413, 1463, 1501, 1549, 1620, 1625, 1627, 1640, 1674, 1752, 1758, 3182, 3187, 3190, 3195, 3208, 3233, 3597, 3599, 3731, 3734
Zero-point energy: 126.2 kcal/mol
Entropy at 298.15 K (vibrations below 60 cm^-1 counted as 60): 481.3 J/(mol K)
Rotational constants (GHz): 1.130, 0.317, 0.253

N#C[C@H]1CCOCO1, C5H7NO2

Vibrational wavenumbers, cm⁻¹: 116, 151, 276, 282, 398, 435, 470, 584, 613, 689, 852, 876, 920, 954, 1010, 1042, 1095, 1113, 1161, 1218, 1256, 1274, 1330, 1343, 1377, 1380, 1409, 1446, 1475, 1511, 1528, 2285, 2990, 3009, 3067, 3108, 3125, 3134, 3168
Zero-point energy: 76.4 kcal/mol
Entropy at 298.15 K (vibrations below 60 cm^-1 counted as 60): 342.1 J/(mol K)
Rotational constants (GHz): 3.438, 1.845, 1.650